Calculated bond dissociation enthalpy by substituent (gas phase, 298.15 K, ±3 kJ/mol)

| substituent | molecule | product | bond dissociation enthalpy (kJ/mol) |
| --- | --- | --- | --- |
| cyclopropyl | C=CC(NC(=O)c1ccccc1)C1CC1 | C=CC(NC(=O)c1[c]cccc1)C1CC1 + [H] | 463 |
| amino | C=CC(N)NC(=O)c1ccccc1 | C=CC(N)NC(=O)c1[c]cccc1 + [H] | 464 |
| methoxy | C=CC(NC(=O)c1ccccc1)OC | C=CC(NC(=O)c1[c]cccc1)OC + [H] | 464 |
| chloro | C=CC(Cl)NC(=O)c1ccccc1 | C=CC(Cl)NC(=O)c1[c]cccc1 + [H] | 463 |
| aminomethyl | C=CC(CN)NC(=O)c1ccccc1 | C=CC(CN)NC(=O)c1[c]cccc1 + [H] | 464 |
| methyl | C=CC(C)NC(=O)c1ccccc1 | C=CC(C)NC(=O)c1[c]cccc1 + [H] | 463 |
| acetamido | C=CC(NC(C)=O)NC(=O)c1ccccc1 | C=CC(NC(C)=O)NC(=O)c1[c]cccc1 + [H] | 465 |
| bromo | C=CC(Br)NC(=O)c1ccccc1 | C=CC(Br)NC(=O)c1[c]cccc1 + [H] | 464 |
| acetyl | C=CC(NC(=O)c1ccccc1)C(C)=O | C=CC(NC(=O)c1[c]cccc1)C(C)=O + [H] | 466 |
| carbamoyl | C=CC(NC(=O)c1ccccc1)C(N)=O | C=CC(NC(=O)c1[c]cccc1)C(N)=O + [H] | 464 |
| H | C=CCNC(=O)c1ccccc1 | C=CCNC(=O)c1[c]cccc1 + [H] | 463 |
| formyl | C=CC(C=O)NC(=O)c1ccccc1 | C=CC(C=O)NC(=O)c1[c]cccc1 + [H] | 465 |
| hydroxymethyl | C=CC(CO)NC(=O)c1ccccc1 | C=CC(CO)NC(=O)c1[c]cccc1 + [H] | 464 |
| mercapto | C=CC(S)NC(=O)c1ccccc1 | C=CC(S)NC(=O)c1[c]cccc1 + [H] | 467 |
| phenyl | C=CC(NC(=O)c1ccccc1)c1ccccc1 | C=CC(NC(=O)c1[c]cccc1)c1ccccc1 + [H] | 463 |
| methylsulfonyl | C=CC(NC(=O)c1ccccc1)S(C)(=O)=O | C=CC(NC(=O)c1[c]cccc1)S(C)(=O)=O + [H] | 465 |
| nitro | C=CC(NC(=O)c1ccccc1)[N+](=O)[O-] | C=CC(NC(=O)c1[c]cccc1)[N+](=O)[O-] + [H] | 465 |
| carboxy | C=CC(NC(=O)c1ccccc1)C(=O)O | C=CC(NC(=O)c1[c]cccc1)C(=O)O + [H] | 464 |
| acetoxy | C=CC(NC(=O)c1ccccc1)OC(C)=O | C=CC(NC(=O)c1[c]cccc1)OC(C)=O + [H] | 465 |
| fluoro | C=CC(F)NC(=O)c1ccccc1 | C=CC(F)NC(=O)c1[c]cccc1 + [H] | 464 |